## Calculated vibrations of O/N=C\[C@@H]1CCCS[C@H](O)C1, C7H13NO2S (gas phase, harmonic)

Frequencies (harmonic, cm-1): 56, 72, 95, 170, 186, 237, 257, 298, 314, 318, 393, 410, 438, 455, 489, 499, 591, 659, 692, 724, 827, 865, 878, 888, 920, 950, 980, 1034, 1047, 1059, 1084, 1116, 1145, 1158, 1220, 1231, 1273, 1288, 1292, 1321, 1325, 1339, 1345, 1374, 1383, 1401, 1406, 1412, 1469, 1484, 1493, 1505, 1703, 3012, 3027, 3030, 3047, 3053, 3059, 3062, 3078, 3106, 3111, 3162, 3830, 3844
Zero-point energy: 532.3 kJ/mol
Entropy at 298.15 K (vibrations below 60 cm^-1 counted as 60): 438.4 J/(mol K)
Rotational constants (GHz): 1.326, 0.714, 0.546